Vibrations, computed (isolated molecules, harmonic):

CN(CCO)C1CCCC1, C8H17NO:

Frequencies (harmonic, cm-1): 38, 68, 81, 140, 190, 224, 260, 319, 339, 359, 441, 474, 516, 534, 586, 625, 777, 829, 867, 888, 902, 926, 950, 979, 996, 1025, 1051, 1072, 1094, 1102, 1120, 1151, 1188, 1205, 1209, 1245, 1255, 1263, 1286, 1307, 1312, 1330, 1334, 1354, 1366, 1371, 1392, 1410, 1450, 1459, 1491, 1495, 1497, 1500, 1508, 1513, 1523, 1534, 2910, 2951, 2956, 3012, 3032, 3041, 3052, 3060, 3092, 3098, 3100, 3104, 3107, 3114, 3118, 3143, 3734
Zero-point energy: 6.778 eV
Entropy at 298.15 K (vibrations below 60 cm^-1 counted as 60): 424.8 J/(mol K)
Rotational constants (GHz): 2.424, 0.771, 0.667

C#CCCO[SiH2]CC(=O)O, C6H10O3Si:

Frequencies (harmonic, cm-1): 19, 35, 37, 62, 89, 121, 152, 203, 244, 338, 346, 420, 476, 534, 575, 638, 646, 657, 673, 744, 773, 794, 822, 842, 913, 944, 962, 975, 1078, 1090, 1095, 1144, 1174, 1232, 1243, 1312, 1330, 1373, 1434, 1456, 1488, 1531, 1799, 2179, 2239, 2288, 3029, 3059, 3071, 3090, 3113, 3138, 3465, 3771
Zero-point energy: 4.107 eV
Entropy at 298.15 K (vibrations below 60 cm^-1 counted as 60): 467.5 J/(mol K)
Rotational constants (GHz): 1.819, 0.538, 0.438

NC(=O)C[P@@H]O, C2H6NO2P:

Frequencies (harmonic, cm-1): 66, 155, 215, 223, 313, 410, 528, 584, 658, 689, 762, 787, 865, 892, 954, 998, 1076, 1168, 1200, 1229, 1391, 1462, 1628, 1720, 2306, 3062, 3124, 3553, 3612, 3756
Zero-point energy: 2.442 eV
Entropy at 298.15 K (vibrations below 60 cm^-1 counted as 60): 348.4 J/(mol K)
Rotational constants (GHz): 5.578, 2.001, 1.624

NC(=O)COC(=O)CCO, C5H9NO4:

Frequencies (harmonic, cm-1): 47, 64, 102, 118, 160, 229, 283, 303, 335, 374, 438, 470, 495, 584, 613, 645, 703, 752, 843, 861, 897, 958, 1040, 1076, 1094, 1109, 1129, 1194, 1239, 1274, 1303, 1334, 1368, 1407, 1443, 1463, 1472, 1483, 1515, 1637, 1776, 1799, 3024, 3073, 3079, 3106, 3137, 3148, 3604, 3704, 3738
Zero-point energy: 4.156 eV
Entropy at 298.15 K (vibrations below 60 cm^-1 counted as 60): 421.5 J/(mol K)
Rotational constants (GHz): 2.220, 0.973, 0.812